Vibrations, calculated (isolated molecules, harmonic):

CS[C@H]1CO[C@@H](N)C1, C5H11NOS

Vibrational wavenumbers, cm⁻¹: 56, 86, 128, 176, 202, 306, 329, 358, 422, 468, 642, 734, 747, 778, 837, 868, 910, 953, 973, 978, 997, 1001, 1091, 1105, 1138, 1169, 1227, 1248, 1289, 1303, 1331, 1345, 1361, 1390, 1459, 1476, 1490, 1493, 1527, 1669, 3005, 3043, 3056, 3075, 3081, 3098, 3130, 3136, 3146, 3491, 3587
Zero-point energy: 102.8 kcal/mol
Entropy at 298.15 K (vibrations below 60 cm^-1 counted as 60): 389.1 J/(mol K)
Rotational constants (GHz): 2.736, 1.325, 1.152

CS[C@H]1CO[C@H](OC(C)=O)C1, C7H12O3S

Vibrational wavenumbers, cm⁻¹: 43, 47, 63, 75, 86, 115, 164, 177, 224, 274, 309, 378, 431, 512, 538, 603, 661, 742, 769, 823, 882, 933, 948, 968, 972, 976, 982, 1025, 1031, 1071, 1090, 1120, 1138, 1191, 1238, 1269, 1281, 1313, 1341, 1353, 1360, 1392, 1408, 1417, 1477, 1480, 1487, 1488, 1492, 1529, 1813, 3044, 3049, 3065, 3066, 3074, 3114, 3131, 3141, 3144, 3148, 3152, 3180
Zero-point energy: 118.4 kcal/mol
Entropy at 298.15 K (vibrations below 60 cm^-1 counted as 60): 470.8 J/(mol K)
Rotational constants (GHz): 2.280, 0.452, 0.417

CS[C@H]1CO[C@@H](OO)C1, C5H10O3S

Vibrational wavenumbers, cm⁻¹: 39, 68, 118, 168, 176, 206, 271, 286, 346, 359, 455, 509, 607, 735, 745, 834, 849, 920, 948, 961, 976, 985, 1022, 1032, 1078, 1118, 1135, 1226, 1242, 1286, 1301, 1336, 1357, 1366, 1374, 1396, 1408, 1478, 1489, 1492, 1521, 3036, 3045, 3060, 3070, 3115, 3131, 3137, 3146, 3148, 3735
Zero-point energy: 97.0 kcal/mol
Entropy at 298.15 K (vibrations below 60 cm^-1 counted as 60): 412.7 J/(mol K)
Rotational constants (GHz): 3.776, 0.683, 0.638

CS[C@H]1CO[C@H](SC)C1, C6H12OS2

Vibrational wavenumbers, cm⁻¹: 23, 80, 98, 141, 157, 173, 198, 220, 265, 363, 402, 433, 624, 687, 735, 741, 747, 768, 922, 943, 948, 976, 978, 980, 982, 992, 1055, 1099, 1103, 1187, 1241, 1245, 1277, 1300, 1315, 1334, 1355, 1363, 1385, 1472, 1474, 1484, 1494, 1501, 1514, 3030, 3047, 3048, 3074, 3090, 3097, 3125, 3132, 3134, 3138, 3149, 3155
Zero-point energy: 110.1 kcal/mol
Entropy at 298.15 K (vibrations below 60 cm^-1 counted as 60): 429.7 J/(mol K)
Rotational constants (GHz): 3.075, 0.616, 0.587

CS[C@H]1CO[C@@H](SC)C1, C6H12OS2

Vibrational wavenumbers, cm⁻¹: 37, 54, 80, 140, 154, 180, 205, 256, 274, 314, 418, 426, 517, 683, 726, 745, 748, 796, 932, 943, 958, 969, 974, 980, 981, 1020, 1074, 1091, 1100, 1185, 1242, 1274, 1294, 1304, 1312, 1340, 1356, 1363, 1388, 1473, 1474, 1484, 1494, 1502, 1513, 3044, 3048, 3052, 3078, 3084, 3098, 3131, 3139, 3141, 3141, 3148, 3156
Zero-point energy: 110.1 kcal/mol
Entropy at 298.15 K (vibrations below 60 cm^-1 counted as 60): 433.9 J/(mol K)
Rotational constants (GHz): 2.188, 0.735, 0.647